Torsional energies of C[C@@H](C#N)C(F)F, calculated (isolated molecules, the rest relaxed at each angle, atoms numbered as in the SMILES, hydrogens last, ±0.1 kcal/mol)

C1-C2-C5-F6 angle (degrees)	relative energy (kcal/mol)
-150	2.5
-120	4.6
-90	2.4
-60	0.8
-30	3.3
0	5.5
30	2.6
60	0.0
90	1.6
120	3.4
150	1.5
180	0.0